## Computed tautomers (gas phase, 298.15 K, ±0.4 to 0.9 kcal/mol)

tautomer A	tautomer B	ΔH (A to B) (kcal/mol)	ΔG (A to B) (kcal/mol)
COC(N)C(=O)NCC(=O)O	COC(N)=C(O)NC=C(O)O	48.4	47.5
COC(N)C(=O)NCC(=O)O	COC(N)C(O)=NC=C(O)O	31.3	30.9
COC(N)C(=O)NCC(=O)O	COC(=N)C(O)NCC(=O)O	12.7	13.2
COC(N)C(=O)NCC(=O)O	COC(N)C(O)=NCC(=O)O	13.4	13.3
CC(=O)OCCC#N	C=C(O)OCCC#N	26.4	26.5
CN1CC(c2ccccc2)CC1=O	CN1CC(c2ccccc2)C=C1O	27.3	27.8
ON=Cn1cnnn1	O=NCn1cnnn1	18.1	17.0
COC(=O)C1CCCNN(C(F)F)C1	COC(O)=C1CCCNN(C(F)F)C1	24.8	24.2
O=C1C=CC=CC1c1ccc(C(F)(F)F)cc1	Oc1ccccc1-c1ccc(C(F)(F)F)cc1	-22.3	-21.8
O=C1C=CC=CC1c1ccc(C(F)(F)F)cc1	O=C1CC=CC=C1c1ccc(C(F)(F)F)cc1	-3.6	-3.9
Cc1ccc(C(=O)Oc2c(N)cccc2S(N)(=O)=O)[nH]1	C=C1C=CC(C(=O)Oc2c(N)cccc2S(N)(=O)=O)N1	27.3	28.4
Cc1ccc(C(=O)Oc2c(N)cccc2S(N)(=O)=O)[nH]1	C=c1ccc(=C(O)Oc2c(N)cccc2S(N)(=O)=O)[nH]1	39.7	40.4
Cc1ccc(C(=O)Oc2c(N)cccc2S(N)(=O)=O)[nH]1	CC1=NC(C(=O)Oc2c(N)cccc2S(N)(=O)=O)C=C1	17.3	18.3
Cc1ccc(C(=O)Oc2c(N)cccc2S(N)(=O)=O)[nH]1	CC1=NC(=C(O)Oc2c(N)cccc2S(N)(=O)=O)C=C1	26.5	26.9
C=Cc1cc(S)no1	C=Cc1cc(=S)[nH]o1	9.2	9.6
OB(O)c1cnn[nH]1	OB(O)c1c[nH]nn1	-3.5	-3.2
OB(O)c1cnn[nH]1	OB(O)c1cn[nH]n1	0.0	-0.1
NC(=O)CC=C[N+](=O)[O-]	N=C(O)CC=C=[N+]([O-])O	49.8	48.8
NC(=O)CC=C[N+](=O)[O-]	NC(=O)CC=C=[N+]([O-])O	36.0	35.9
NC(=O)CC=C[N+](=O)[O-]	NC(O)=CC=C[N+](=O)[O-]	13.7	13.2
NC(=O)CC=C[N+](=O)[O-]	NC(O)=CC=C=[N+]([O-])O	52.6	51.7
O=C(NCS)c1cccc(O)c1	O=C1C=CC=C(C(O)=NCS)C1	31.5	30.9
O=C(NCS)c1cccc(O)c1	O=C1C=CC=C(C(=O)NCS)C1	18.4	17.7
O=C(NCS)c1cccc(O)c1	OC(=NCS)c1cccc(O)c1	13.0	13.1